Distorted molecules: calculated positions (Å), relaxed positions (Å), forces (kcal/mol/Å, ±0.2) and work on the way back, half of force times distance (kcal/mol); atoms in the order of the SMILES, hydrogens last

# CC(=O)C[C@H](C=O)CC(C)C

atom x y z x0 y0 z0 Fx Fy Fz work
C1 -1.123 2.336 -2.103 -1.116 2.334 -2.076 11.3 -11.2 20.9 0.3
C2 -0.716 1.904 -0.716 -0.744 1.900 -0.683 -43.5 -4.9 64.2 1.7
O3 -1.543 1.895 0.233 -1.548 1.904 0.223 41.0 3.3 -54.5 0.2
C4 0.721 1.471 -0.465 0.699 1.489 -0.483 -10.0 45.2 -31.3 0.8
C5 0.945 0.687 0.751 0.950 0.674 0.774 1.3 -22.9 43.6 0.7
C6 2.265 1.012 1.433 2.268 1.024 1.419 -3.7 16.6 -17.6 0.2
O7 3.047 1.863 1.080 3.036 1.869 1.026 -1.5 2.3 -6.8 0.2
C8 0.886 -0.837 0.515 0.921 -0.841 0.531 41.1 9.2 0.8 0.7
C9 -0.417 -1.395 0.087 -0.429 -1.407 0.093 -31.2 -22.6 10.5 0.4
C10 -1.485 -1.317 1.193 -1.475 -1.295 1.195 6.2 59.7 -18.6 0.7
C11 -0.252 -2.883 -0.283 -0.257 -2.860 -0.332 -4.3 37.8 -74.8 2.3
H12 -1.090 1.475 -2.757 -1.087 1.469 -2.739 0.1 -3.6 -5.8 0.0
H13 -2.106 2.745 -2.057 -2.111 2.765 -2.079 -14.6 5.4 -1.7 0.1
H14 -0.418 3.066 -2.448 -0.389 3.053 -2.455 8.7 9.4 -9.1 0.1
H15 1.016 0.980 -1.382 1.052 0.963 -1.373 11.8 -7.9 -4.3 0.3
H16 1.325 2.411 -0.411 1.283 2.414 -0.440 -8.1 -12.5 -3.9 0.2
H17 0.186 0.970 1.528 0.184 0.925 1.515 8.3 -5.6 -13.8 0.2
H18 2.502 0.471 2.329 2.509 0.429 2.319 -1.8 -18.2 17.4 0.3
H19 1.675 -1.087 -0.238 1.673 -1.079 -0.228 -12.5 5.3 7.1 0.1
H20 1.224 -1.358 1.416 1.226 -1.360 1.446 -2.6 0.9 3.7 0.1
H21 -0.791 -0.835 -0.772 -0.780 -0.841 -0.776 0.3 -3.7 -3.8 0.0
H22 -2.402 -1.741 0.874 -2.414 -1.747 0.879 -20.0 -11.8 -8.6 0.1
H23 -1.165 -1.797 2.060 -1.135 -1.823 2.089 14.5 -24.4 33.2 1.0
H24 -1.712 -0.260 1.495 -1.680 -0.258 1.458 5.3 -19.0 -9.8 0.2
H25 0.110 -3.475 0.490 0.101 -3.461 0.506 14.0 -21.2 33.3 0.1
H26 -1.206 -3.267 -0.655 -1.204 -3.285 -0.665 1.6 -2.7 6.2 0.0
H27 0.444 -2.947 -1.173 0.464 -2.956 -1.144 -11.7 -2.9 23.5 0.2

Sum of the work: 11.0 kcal/mol. Energy above the relaxed shape: 11.0 kcal/mol

# CN(C)NC(=S)N[N+](=O)[O-]

atom x y z x0 y0 z0 Fx Fy Fz work
C1 1.858 -0.252 -1.526 1.753 -0.157 -1.360 -91.0 109.4 182.0 25.1
N2 1.033 -0.758 -0.144 1.035 -0.736 -0.235 2.0 -14.6 -83.2 3.6
C3 1.882 -0.741 0.982 1.836 -0.769 0.979 -151.9 -30.2 22.4 3.9
N4 -0.133 -0.047 0.101 -0.126 0.000 0.001 18.9 -58.3 -26.7 0.0
C5 -1.395 -0.548 -0.177 -1.326 -0.576 -0.104 269.9 -9.3 -0.1 9.4
S6 -1.604 -1.993 -0.548 -1.671 -2.131 -0.517 -33.5 -178.6 -54.0 12.6
N7 -2.299 0.177 0.099 -2.434 0.243 0.174 -180.9 221.7 58.6 21.7
N8 -2.510 1.736 0.393 -2.504 1.571 0.511 170.9 -117.0 16.9 11.2
O9 -3.609 1.971 0.515 -3.630 2.006 0.649 -107.3 58.0 4.9 2.5
O10 -1.423 2.192 0.726 -1.464 2.203 0.648 -35.0 46.9 -9.4 1.3
H11 1.108 -0.219 -2.176 1.116 -0.190 -2.240 -51.0 -8.5 -76.5 2.1
H12 2.711 -0.701 -1.538 2.640 -0.758 -1.543 105.8 -80.8 -21.3 -1.4
H13 2.105 0.795 -1.140 2.061 0.881 -1.172 -5.8 -18.8 -26.0 -0.3
H14 2.109 0.145 1.277 2.149 0.233 1.303 47.8 146.3 31.7 7.8
H15 2.675 -1.248 0.791 2.723 -1.369 0.788 113.0 -84.9 -16.8 7.9
H16 1.259 -1.011 1.851 1.258 -1.240 1.771 11.9 -25.8 -6.2 3.2
H17 -0.051 0.877 0.281 -0.071 0.975 0.273 7.6 79.0 15.6 3.7
H18 -3.181 -0.124 0.031 -3.343 -0.182 0.074 -91.4 -34.4 -12.0 8.1

Sum of the work: 122.6 kcal/mol. Energy above the relaxed shape: 119.9 kcal/mol